Reaction enthalpies from bond strengths (computed, isolated molecules, 298.15 K, bond dissociation enthalpies in kJ/mol, machine-learned potential, ±2 kJ/mol)

COC(=O)c1cccc(Cl)c1 + [H][H] (hydrogen) → Clc1ccccc1 (chlorobenzene) + COC=O (methyl formate); broken C-C in COC(=O)c1cccc(Cl)c1 449.4, H-H in [H][H] (hydrogen) 435.4; formed C-H in Clc1ccccc1 (chlorobenzene) 472.2, C-H in COC=O (methyl formate) 415.9; ΔH 884.8 - 888.1 = -3.3 kJ/mol